Computed proton affinities (isolated molecules, 298.15 K, from a machine-learned potential, ±0.6 kcal/mol):

**BCP(C)C**

ion formed,atom,proton affinity (kcal/mol)
BC[PH+](C)C,P,228.7

**C=CC(C)S(C)=O**

ion formed,atom,proton affinity (kcal/mol)
C=CC(C)S(C)=[OH+],O,215.7

**C#CN1CCC(C(N)=O)CC1**

ion formed,atom,proton affinity (kcal/mol)
C#CN1CCC(C(N)=[OH+])CC1,O,211.8

**CSC1COC(C#N)C1**

ion formed,atom,proton affinity (kcal/mol)
C[SH+]C1COC(C#N)C1,S,196.2
CSC1COC(C#[NH+])C1,N,194.7
CSC1C[OH+]C(C#N)C1,O,185.8

**COC(=O)C1CCC(c2ccc(C#N)cc2)C1**

ion formed,atom,proton affinity (kcal/mol)
COC(=O)C1CCC(c2ccc(C#[NH+])cc2)C1,N,201.5
COC(=[OH+])C1CCC(c2ccc(C#N)cc2)C1,O,196.8

**c1nncc2c1CC2**

ion formed,atom,proton affinity (kcal/mol)
c1n[nH+]cc2c1CC2,N,225.4

**C[Si](C)(C)CC(=O)N=Cc1ccc(F)cc1**

ion formed,atom,proton affinity (kcal/mol)
C[Si](C)(C)CC(=O)[NH+]=Cc1ccc(F)cc1,N,225.2
C[Si](C)(C)CC(=[OH+])N=Cc1ccc(F)cc1,O,217.5

**OCN(c1nnn[nH]1)C(O)(CO)SCF**

ion formed,atom,proton affinity (kcal/mol)
OCN(c1[nH]nn[nH+]1)C(O)(CO)SCF,N,217.8
OCN(c1n[nH+]n[nH]1)C(O)(CO)SCF,N,213.7
OCN(c1nn[nH+][nH]1)C(O)(CO)SCF,N,203.1
OC[NH+](c1nnn[nH]1)C(O)(CO)SCF,N,196.4

**CSCC(C)CCc1ccccc1**

ion formed,atom,proton affinity (kcal/mol)
C[SH+]CC(C)CCc1ccccc1,S,205.6

**C#Cc1cccc(NC(=O)CC(=O)O)c1**

ion formed,atom,proton affinity (kcal/mol)
C#Cc1cccc(NC(=[OH+])CC(=O)O)c1,O,212.8

**CS(=O)(=O)c1ccc2cccc(S)c2c1**

ion formed,atom,proton affinity (kcal/mol)
CS(=O)(=[OH+])c1ccc2cccc(S)c2c1,O,200.9
CS(=O)(=O)c1ccc2cccc([SH2+])c2c1,S,188.6